One bond to hydrogen stretched or pressed, calculated positions (Å) and forces (kJ/mol/Å, ±0.9). Atoms in the order of the SMILES, hydrogens last

molecule	bond	relaxed length (Å)	length (Å)	force on H, away from its neighbour (kJ/mol/Å)	energy above the relaxed shape (kJ/mol)
C=C[C@H](N/C=C/Oc1ccccc1)[C@@H]1CO1	C6–H23	1.080	0.994	375.3	14.8
C=C(C)[C@H]1CCC=C1CCl	C1–H11	1.081	1.188	-266.1	15.7
CC[C@H]1O[C@H]1O	C5–H13	1.082	1.191	-266.8	16.1
C#CCCC(=N)C(C)=O	C8–H18	1.087	1.196	-257.1	15.3
C=CC[C@H](O)C(=O)CSC	C8–H18	1.089	1.197	-256.7	15.6
C=CNC(=S)NC(=C)C	C2–H12	1.078	0.949	654.9	37.3

C=C[C@H](N/C=C/Oc1ccccc1)[C@@H]1CO1

atom x y z Fx Fy Fz
C1 3.387 0.690 -3.424 -5.6 2.0 0.3
C2 2.069 0.843 -3.307 2.6 -2.1 1.2
C3 1.295 0.479 -2.073 1.3 2.7 -1.8
N4 0.293 -0.510 -2.440 -0.4 -1.5 -0.2
C5 -0.299 -1.287 -1.437 -4.3 -4.0 -0.4
C6 -0.157 -1.126 -0.121 -199.1 -249.3 -165.1
O7 -0.796 -2.010 0.723 -6.4 -7.9 3.8
C8 -1.388 -1.486 1.840 2.7 1.8 -3.2
C9 -1.804 -2.413 2.794 0.6 -4.9 0.2
C10 -2.426 -1.975 3.952 -2.0 0.4 2.2
C11 -2.634 -0.615 4.170 0.1 -2.5 1.6
C12 -2.216 0.298 3.214 0.4 5.2 -2.9
C13 -1.594 -0.125 2.040 0.1 -0.7 -1.3
C14 0.637 1.724 -1.514 0.2 -4.4 -0.5
C15 1.428 2.723 -0.806 2.3 0.4 1.8
O16 0.547 1.852 -0.092 -1.1 -2.1 0.8
H17 3.975 0.282 -2.613 1.8 -1.5 1.3
H18 3.907 0.969 -4.328 0.9 0.5 -1.2
H19 1.490 1.247 -4.130 -0.5 0.9 -0.4
H20 1.989 0.097 -1.311 0.2 0.0 0.8
H21 0.599 -1.078 -3.215 -0.4 0.7 0.0
H22 -0.950 -2.071 -1.800 0.7 -1.2 -1.5
H23 0.398 -0.424 0.312 208.0 265.5 164.7
H24 -1.629 -3.464 2.610 -0.6 2.7 -0.2
H25 -2.748 -2.698 4.688 0.6 0.4 -0.3
H26 -3.116 -0.275 5.075 -0.6 0.3 0.5
H27 -2.375 1.356 3.368 0.3 -1.7 0.3
H28 -1.282 0.597 1.299 0.5 -0.8 0.9
H29 -0.255 2.038 -2.044 -1.6 0.7 -1.0
H30 2.483 2.535 -0.642 -0.3 -0.2 -0.4
H31 1.127 3.762 -0.827 -0.4 0.6 0.0

C=C(C)[C@H]1CCC=C1CCl

atom x y z Fx Fy Fz
C1 -0.894 -2.449 -0.216 -58.4 -62.4 228.5
C2 -0.217 -1.321 -0.449 -3.9 -3.2 16.4
C3 0.161 -0.898 -1.839 0.3 -2.2 -2.0
C4 0.170 -0.404 0.688 3.2 -0.8 0.1
C5 1.661 0.015 0.699 -1.2 0.4 -2.6
C6 1.716 1.441 0.116 2.4 0.2 1.9
C7 0.301 1.922 0.269 -1.8 -2.2 -0.1
C8 -0.537 0.929 0.578 -2.5 3.3 0.1
C9 -2.010 1.044 0.712 2.8 -0.1 -0.8
Cl10 -2.547 0.582 2.367 -0.1 0.3 0.4
H11 -1.191 -2.769 0.889 66.0 72.0 -247.5
H12 -1.187 -3.104 -1.025 -4.1 -5.9 5.8
H13 -0.195 -1.616 -2.574 -0.2 0.4 -0.6
H14 1.244 -0.813 -1.941 -0.4 -0.5 0.4
H15 -0.259 0.081 -2.077 -0.6 0.3 0.7
H16 -0.101 -0.899 1.621 -0.3 0.0 -2.0
H17 2.291 -0.690 0.159 -0.4 -0.2 0.3
H18 2.004 0.036 1.731 0.7 0.4 2.0
H19 2.008 1.443 -0.938 0.0 0.1 -1.3
H20 2.432 2.073 0.641 -0.8 -0.3 -0.2
H21 0.000 2.949 0.109 -0.1 0.4 -0.2
H22 -2.524 0.362 0.040 -0.7 -0.7 -0.1
H23 -2.353 2.060 0.544 -0.3 0.3 0.4

CC[C@H]1O[C@H]1O

atom x y z Fx Fy Fz
C1 1.334 -0.317 -1.340 1.6 0.9 2.4
C2 -0.065 -0.409 -0.745 -2.8 -0.4 -1.1
C3 -0.030 -0.365 0.753 -1.7 -5.3 5.2
O4 0.345 0.907 1.355 -10.5 1.2 2.6
C5 -0.962 0.419 1.561 -44.2 -65.0 232.2
O6 -2.005 1.152 1.050 2.9 -4.9 9.2
H7 1.300 -0.354 -2.426 0.1 -0.1 -2.4
H8 1.958 -1.140 -0.994 -0.1 -0.6 0.2
H9 1.812 0.614 -1.042 -0.1 0.1 0.2
H10 -0.686 0.398 -1.136 0.6 0.6 0.0
H11 -0.545 -1.344 -1.044 0.0 -0.3 0.6
H12 0.462 -1.210 1.225 -0.5 0.2 -0.6
H13 -1.218 0.091 2.677 53.6 74.3 -250.6
H14 -1.724 1.527 0.211 1.0 -0.8 2.1

C#CCCC(=N)C(C)=O

atom x y z Fx Fy Fz
C1 1.372 -1.876 -2.164 -0.4 -3.0 -1.2
C2 1.433 -0.767 -1.698 0.0 4.6 2.4
C3 1.493 0.556 -1.078 -1.4 -1.3 -1.2
C4 1.289 0.487 0.445 1.0 -2.4 -2.1
C5 -0.066 -0.054 0.801 0.1 -0.7 1.8
N6 -0.328 -1.234 1.205 0.2 -0.8 -0.9
C7 -1.235 0.891 0.637 -1.3 -5.8 10.2
C8 -2.607 0.369 0.941 -5.6 -79.0 214.2
O9 -1.028 2.028 0.263 -2.1 1.1 -0.7
H10 1.317 -2.845 -2.593 0.2 0.0 -0.1
H11 2.461 1.009 -1.287 0.8 0.2 0.0
H12 0.733 1.204 -1.514 0.4 0.0 -0.2
H13 2.053 -0.154 0.885 -0.3 0.4 0.3
H14 1.392 1.492 0.848 0.3 1.8 1.0
H15 0.525 -1.790 1.264 0.7 0.3 -0.3
H16 -2.830 -0.477 0.293 -0.3 -3.4 10.0
H17 -3.329 1.165 0.793 -2.1 -0.4 7.8
H18 -2.650 -0.042 2.063 9.6 88.4 -241.2

C=CC[C@H](O)C(=O)CSC

atom x y z Fx Fy Fz
C1 0.592 -2.301 -2.066 -0.6 -2.1 -0.9
C2 1.359 -1.757 -1.123 0.3 0.2 1.1
C3 1.696 -0.301 -1.055 1.5 0.2 -0.7
C4 1.295 0.326 0.287 -1.1 -0.9 -1.4
O5 2.126 -0.157 1.309 0.2 1.1 -2.3
C6 -0.156 0.018 0.626 -11.5 -6.6 5.1
O7 -0.420 -0.595 1.641 3.3 1.1 0.6
C8 -1.240 0.540 -0.275 -198.4 -123.3 27.4
S9 -1.579 2.264 0.165 -2.9 -7.9 -0.2
C10 -2.340 2.015 1.778 2.5 3.5 1.0
H11 0.181 -1.704 -2.871 0.1 -0.2 0.7
H12 0.364 -3.357 -2.067 0.2 1.3 -0.3
H13 1.761 -2.378 -0.330 -0.4 0.4 -1.2
H14 1.225 0.236 -1.879 0.4 -0.1 0.7
H15 2.774 -0.155 -1.143 -0.3 0.4 0.1
H16 1.391 1.414 0.210 0.8 1.2 0.0
H17 1.534 -0.553 1.964 -1.4 -1.0 1.7
H18 -2.228 -0.124 -0.146 213.9 139.1 -28.3
H19 -0.932 0.548 -1.318 -5.7 -3.8 -1.4
H20 -1.662 1.509 2.460 -0.3 0.2 -0.2
H21 -3.260 1.444 1.680 -1.1 -1.8 -1.6
H22 -2.570 3.005 2.163 0.7 -0.8 0.0

C=CNC(=S)NC(=C)C

atom x y z Fx Fy Fz
C1 -2.019 0.667 -2.765 7.5 1.2 0.7
C2 -2.170 0.279 -1.498 564.0 139.1 -252.6
N3 -1.096 0.137 -0.622 10.6 2.0 -5.5
C4 -1.207 -0.145 0.697 0.9 1.6 -3.5
S5 -2.641 -0.311 1.514 -1.5 0.5 -3.0
N6 -0.020 -0.248 1.374 0.6 -1.2 2.7
C7 1.302 -0.332 0.912 -1.3 -0.9 -2.7
C8 1.670 -0.877 -0.256 2.3 1.4 2.9
C9 2.286 0.228 1.892 2.0 1.8 -2.5
H10 -1.050 0.912 -3.178 -0.1 -0.1 -1.9
H11 -2.880 0.750 -3.406 -1.8 -0.3 -0.2
H12 -3.009 0.069 -1.108 -582.9 -142.9 262.2
H13 -0.173 0.320 -0.981 2.1 -0.2 1.6
H14 -0.161 -0.286 2.370 0.2 0.0 -0.1
H15 2.714 -0.875 -0.529 -1.4 0.1 0.2
H16 0.973 -1.362 -0.921 0.1 -0.4 -0.5
H17 2.180 -0.267 2.859 -0.3 -1.4 1.9
H18 3.304 0.077 1.544 -1.0 0.4 0.4
H19 2.111 1.292 2.047 0.3 -0.8 -0.2